Calculated bond dissociation enthalpies (gas phase, 298.15 K, ±2 kJ/mol)

**c1ccc(Cc2nc(C3CC3)cs2)cc1**

bond	radicals formed	bond dissociation enthalpy (kJ/mol)
C-H	[CH](c1ccccc1)c1nc(C2CC2)cs1 + hydrogen atom, [H]	330.9
C-C	phenyl radical, [c]1ccccc1 + [CH2]c1nc(C2CC2)cs1	373.6
C-C	benzyl radical, [CH2]c1ccccc1 + [c]1nc(C2CC2)cs1	383.3
C-H	c1ccc(Cc2nc([C]3CC3)cs2)cc1 + hydrogen atom, [H]	419.9
C-H	[CH]1CC1c1csc(Cc2ccccc2)n1 + hydrogen atom, [H]	455.1
C-H	[c]1cccc(Cc2nc(C3CC3)cs2)c1 + hydrogen atom, [H]	470.8
C-H	[c]1ccccc1Cc1nc(C2CC2)cs1 + hydrogen atom, [H]	471.4
C-H	[c]1ccc(Cc2nc(C3CC3)cs2)cc1 + hydrogen atom, [H]	472.4
C-C	[c]1csc(Cc2ccccc2)n1 + [CH]1CC1	487.6
C-H	[c]1sc(Cc2ccccc2)nc1C1CC1 + hydrogen atom, [H]	495.7

**c1ccc(Cc2nccs2)cc1**

bond	radicals formed	bond dissociation enthalpy (kJ/mol)
C-H	[CH](c1ccccc1)c1nccs1 + hydrogen atom, [H]	333.4
C-C	phenyl radical, [c]1ccccc1 + [CH2]c1nccs1	375.6
C-C	benzyl radical, [CH2]c1ccccc1 + [c]1nccs1	383.7
C-H	[c]1cccc(Cc2nccs2)c1 + hydrogen atom, [H]	470.8
C-H	[c]1ccccc1Cc1nccs1 + hydrogen atom, [H]	471.3
C-H	[c]1ccc(Cc2nccs2)cc1 + hydrogen atom, [H]	472.4
C-H	[c]1csc(Cc2ccccc2)n1 + hydrogen atom, [H]	476.9
C-H	[c]1cnc(Cc2ccccc2)s1 + hydrogen atom, [H]	494.9

**c1sc(C2CC2)nc1C1CC1**

bond	radicals formed	bond dissociation enthalpy (kJ/mol)
C-H	c1sc([C]2CC2)nc1C1CC1 + hydrogen atom, [H]	410.6
C-H	c1sc(C2CC2)nc1[C]1CC1 + hydrogen atom, [H]	419.3
C-H	[CH]1CC1c1csc(C2CC2)n1 + hydrogen atom, [H]	454.9
C-H	[CH]1CC1c1nc(C2CC2)cs1 + hydrogen atom, [H]	455.5
C-C	[c]1nc(C2CC2)cs1 + [CH]1CC1	479.1
C-C	[c]1csc(C2CC2)n1 + [CH]1CC1	488.0
C-H	[c]1sc(C2CC2)nc1C1CC1 + hydrogen atom, [H]	496.6

**Brc1ccc(Br)nn1**

bond	radicals formed	bond dissociation enthalpy (kJ/mol)
C-Br	bromine atom, [Br] + Brc1cc[c]nn1	324.5
C-H	Brc1[c]cc(Br)nn1 + hydrogen atom, [H]	472.2

**C#Cc1ccc(-c2ccccc2)nn1**

bond	radicals formed	bond dissociation enthalpy (kJ/mol)
C-H	C#Cc1c[c]c(-c2ccccc2)nn1 + hydrogen atom, [H]	460.1
C-H	C#Cc1ccc(-c2[c]cccc2)nn1 + hydrogen atom, [H]	466.2
C-H	C#Cc1[c]cc(-c2ccccc2)nn1 + hydrogen atom, [H]	468.4
C-H	C#Cc1ccc(-c2c[c]ccc2)nn1 + hydrogen atom, [H]	472.2
C-H	C#Cc1ccc(-c2cc[c]cc2)nn1 + hydrogen atom, [H]	472.5
C-C	C#Cc1cc[c]nn1 + phenyl radical, [c]1ccccc1	486.5
C-H	[C]#Cc1ccc(-c2ccccc2)nn1 + hydrogen atom, [H]	556.0
C-C	[C]#C + [c]1ccc(-c2ccccc2)nn1	563.0

**C#Cc1ccc(C#N)nn1**

bond	radicals formed	bond dissociation enthalpy (kJ/mol)
C-H	C#Cc1c[c]c(C#N)nn1 + hydrogen atom, [H]	472.5
C-H	C#Cc1[c]cc(C#N)nn1 + hydrogen atom, [H]	472.6
C-C	C#Cc1cc[c]nn1 + [C]#N	526.1
C-H	[C]#Cc1ccc(C#N)nn1 + hydrogen atom, [H]	561.9
C-C	[C]#C + N#Cc1cc[c]nn1	563.6

**C#Cc1ccc(C(=O)OC)nn1**

bond	radicals formed	bond dissociation enthalpy (kJ/mol)
C-O	C#Cc1ccc(C([O])=O)nn1 + methyl radical, [CH3]	372.3
C-H	C#Cc1ccc(C(=O)O[CH2])nn1 + hydrogen atom, [H]	416.0
C-O	C#Cc1ccc([C]=O)nn1 + methoxy radical, C[O]	423.9
C-C	C#Cc1cc[c]nn1 + CO[C]=O	423.9
C-H	C#Cc1[c]cc(C(=O)OC)nn1 + hydrogen atom, [H]	470.6
C-H	C#Cc1c[c]c(C(=O)OC)nn1 + hydrogen atom, [H]	475.4
C-H	[C]#Cc1ccc(C(=O)OC)nn1 + hydrogen atom, [H]	560.7
C-C	[C]#C + COC(=O)c1cc[c]nn1	562.2

**C#Cc1ccc(C(C)=O)nn1**

bond	radicals formed	bond dissociation enthalpy (kJ/mol)
C-C	C#Cc1ccc([C]=O)nn1 + methyl radical, [CH3]	376.6
C-H	C#Cc1ccc(C([CH2])=O)nn1 + hydrogen atom, [H]	399.6
C-C	C#Cc1cc[c]nn1 + acetyl radical, C[C]=O	400.3
C-H	C#Cc1[c]cc(C(C)=O)nn1 + hydrogen atom, [H]	470.3
C-H	C#Cc1c[c]c(C(C)=O)nn1 + hydrogen atom, [H]	476.5
C-H	[C]#Cc1ccc(C(C)=O)nn1 + hydrogen atom, [H]	560.7
C-C	[C]#C + CC(=O)c1cc[c]nn1	562.2